Bond dissociation enthalpies (calculated, gas phase, 298.15 K, ±0.6 kcal/mol):

**Cc1cccc([Si](C)(C)C)c1**

bond: radicals formed | bond dissociation enthalpy (kcal/mol)
C-C: methyl radical, [CH3] + C[Si](C)(C)c1c[c]ccc1 | 102.6
C-Si: Cc1c[c]ccc1 + C[Si](C)C | 102.7
C-Si: Cc1cccc([Si](C)C)c1 + methyl radical, [CH3] | 91.3
C-H: [CH2]c1cccc([Si](C)(C)C)c1 + hydrogen atom, [H] | 89.5
C-H: Cc1[c]ccc([Si](C)(C)C)c1 + hydrogen atom, [H] | 112.3
C-H: Cc1c[c]cc([Si](C)(C)C)c1 + hydrogen atom, [H] | 112.0
C-H: Cc1cc[c]c([Si](C)(C)C)c1 + hydrogen atom, [H] | 111.0
C-H: [CH2][Si](C)(C)c1cccc(C)c1 + hydrogen atom, [H] | 101.4
C-H: Cc1[c]c([Si](C)(C)C)ccc1 + hydrogen atom, [H] | 110.4

**ClCc1cccc(-c2ccncc2)c1**

C-Cl: chlorine atom, [Cl] + [CH2]c1cccc(-c2ccncc2)c1 | 71.6
C-C: [CH2]Cl + [c]1cccc(-c2ccncc2)c1 | 100.8
C-C: ClCc1c[c]ccc1 + [c]1ccncc1 | 117.7
C-H: Cl[CH]c1cccc(-c2ccncc2)c1 + hydrogen atom, [H] | 86.4
C-H: ClCc1[c]ccc(-c2ccncc2)c1 + hydrogen atom, [H] | 113.5
C-H: ClCc1c[c]cc(-c2ccncc2)c1 + hydrogen atom, [H] | 113.0
C-H: ClCc1cc[c]c(-c2ccncc2)c1 + hydrogen atom, [H] | 113.0
C-H: ClCc1cccc(-c2[c]cncc2)c1 + hydrogen atom, [H] | 113.1
C-H: ClCc1cccc(-c2c[c]ncc2)c1 + hydrogen atom, [H] | 107.4
C-H: ClCc1[c]c(-c2ccncc2)ccc1 + hydrogen atom, [H] | 113.1

**ClCc1cccc(CC2CCC2)c1**

C-Cl: chlorine atom, [Cl] + [CH2]c1cccc(CC2CCC2)c1 | 71.8
C-C: [CH2]Cl + [c]1cccc(CC2CCC2)c1 | 100.8
C-C: ClCc1c[c]ccc1 + [CH2]C1CCC1 | 102.8
C-C: [CH2]c1cccc(CCl)c1 + [CH]1CCC1 | 79.0
C-H: Cl[CH]c1cccc(CC2CCC2)c1 + hydrogen atom, [H] | 86.3
C-H: ClCc1[c]ccc(CC2CCC2)c1 + hydrogen atom, [H] | 113.3
C-H: ClCc1c[c]cc(CC2CCC2)c1 + hydrogen atom, [H] | 112.7
C-H: ClCc1cc[c]c(CC2CCC2)c1 + hydrogen atom, [H] | 112.8
C-H: ClCc1cccc([CH]C2CCC2)c1 + hydrogen atom, [H] | 88.0
C-H: ClCc1cccc(C[C]2CCC2)c1 + hydrogen atom, [H] | 98.3
C-H: ClCc1cccc(CC2[CH]CC2)c1 + hydrogen atom, [H] | 100.4
C-H: ClCc1cccc(CC2C[CH]C2)c1 + hydrogen atom, [H] | 100.1
C-H: ClCc1[c]c(CC2CCC2)ccc1 + hydrogen atom, [H] | 112.9

**ClCc1cccc(CCc2ccccc2)c1**

C-Cl: chlorine atom, [Cl] + [CH2]c1cccc(CCc2ccccc2)c1 | 72.1
C-C: [CH2]Cl + [c]1cccc(CCc2ccccc2)c1 | 101.3
C-C: ClCc1c[c]ccc1 + [CH2]Cc1ccccc1 | 105.0
C-C: [CH2]c1cccc(CCl)c1 + benzyl radical, [CH2]c1ccccc1 | 67.0
C-C: [CH2]Cc1cccc(CCl)c1 + phenyl radical, [c]1ccccc1 | 104.6
C-H: Cl[CH]c1cccc(CCc2ccccc2)c1 + hydrogen atom, [H] | 87.0
C-H: ClCc1[c]ccc(CCc2ccccc2)c1 + hydrogen atom, [H] | 113.3
C-H: ClCc1c[c]cc(CCc2ccccc2)c1 + hydrogen atom, [H] | 112.6
C-H: ClCc1cc[c]c(CCc2ccccc2)c1 + hydrogen atom, [H] | 112.7
C-H: ClCc1cccc([CH]Cc2ccccc2)c1 + hydrogen atom, [H] | 89.6
C-H: ClCc1cccc(C[CH]c2ccccc2)c1 + hydrogen atom, [H] | 89.7
C-H: ClCc1cccc(CCc2[c]cccc2)c1 + hydrogen atom, [H] | 112.3
C-H: ClCc1cccc(CCc2c[c]ccc2)c1 + hydrogen atom, [H] | 112.4
C-H: ClCc1cccc(CCc2cc[c]cc2)c1 + hydrogen atom, [H] | 112.9
C-H: ClCc1[c]c(CCc2ccccc2)ccc1 + hydrogen atom, [H] | 113.2

**Clc1ccc(Cc2cccc(Cl)c2)cc1**

C-Cl: chlorine atom, [Cl] + Clc1cccc(Cc2cc[c]cc2)c1 | 97.1
C-C: Clc1cc[c]cc1 + [CH2]c1cccc(Cl)c1 | 91.2
C-C: [CH2]c1ccc(Cl)cc1 + Clc1c[c]ccc1 | 90.5
C-Cl: Clc1ccc(Cc2c[c]ccc2)cc1 + chlorine atom, [Cl] | 96.8
C-H: Clc1[c]cc(Cc2cccc(Cl)c2)cc1 + hydrogen atom, [H] | 114.3
C-H: Clc1c[c]c(Cc2cccc(Cl)c2)cc1 + hydrogen atom, [H] | 112.8
C-H: Clc1ccc([CH]c2cccc(Cl)c2)cc1 + hydrogen atom, [H] | 82.8
C-H: Clc1ccc(Cc2[c]ccc(Cl)c2)cc1 + hydrogen atom, [H] | 113.4
C-H: Clc1ccc(Cc2c[c]cc(Cl)c2)cc1 + hydrogen atom, [H] | 112.7
C-H: Clc1[c]ccc(Cc2ccc(Cl)cc2)c1 + hydrogen atom, [H] | 114.7
C-H: Clc1[c]c(Cc2ccc(Cl)cc2)ccc1 + hydrogen atom, [H] | 114.3

**FC(F)(F)c1ccc(Cc2cccc(Br)c2)cc1**

C-F: fluorine atom, [F] + F[C](F)c1ccc(Cc2cccc(Br)c2)cc1 | 119.4
C-C: F[C](F)F + Brc1cccc(Cc2cc[c]cc2)c1 | 110.9
C-C: FC(F)(F)c1cc[c]cc1 + [CH2]c1cccc(Br)c1 | 91.3
C-C: [CH2]c1ccc(C(F)(F)F)cc1 + Brc1c[c]ccc1 | 90.8
C-Br: FC(F)(F)c1ccc(Cc2c[c]ccc2)cc1 + bromine atom, [Br] | 82.1
C-H: FC(F)(F)c1[c]cc(Cc2cccc(Br)c2)cc1 + hydrogen atom, [H] | 114.0
C-H: FC(F)(F)c1c[c]c(Cc2cccc(Br)c2)cc1 + hydrogen atom, [H] | 113.3
C-H: FC(F)(F)c1ccc([CH]c2cccc(Br)c2)cc1 + hydrogen atom, [H] | 83.4
C-H: FC(F)(F)c1ccc(Cc2[c]ccc(Br)c2)cc1 + hydrogen atom, [H] | 113.5
C-H: FC(F)(F)c1ccc(Cc2c[c]cc(Br)c2)cc1 + hydrogen atom, [H] | 112.8
C-H: FC(F)(F)c1ccc(Cc2cc[c]c(Br)c2)cc1 + hydrogen atom, [H] | 114.4
C-H: FC(F)(F)c1ccc(Cc2[c]c(Br)ccc2)cc1 + hydrogen atom, [H] | 114.0

**FC(F)Cc1cccc(C2CC2)c1**

C-F: fluorine atom, [F] + F[CH]Cc1cccc(C2CC2)c1 | 121.6
C-C: F[CH]F + [CH2]c1cccc(C2CC2)c1 | 83.8
C-C: [CH2]C(F)F + [c]1cccc(C2CC2)c1 | 105.1
C-C: FC(F)Cc1c[c]ccc1 + [CH]1CC1 | 112.9
C-H: F[C](F)Cc1cccc(C2CC2)c1 + hydrogen atom, [H] | 101.7
C-H: FC(F)[CH]c1cccc(C2CC2)c1 + hydrogen atom, [H] | 92.5
C-H: FC(F)Cc1[c]ccc(C2CC2)c1 + hydrogen atom, [H] | 113.0
C-H: FC(F)Cc1c[c]cc(C2CC2)c1 + hydrogen atom, [H] | 112.6
C-H: FC(F)Cc1cc[c]c(C2CC2)c1 + hydrogen atom, [H] | 112.5
C-H: FC(F)Cc1cccc([C]2CC2)c1 + hydrogen atom, [H] | 97.8
C-H: FC(F)Cc1cccc(C2[CH]C2)c1 + hydrogen atom, [H] | 108.3
C-H: FC(F)Cc1[c]c(C2CC2)ccc1 + hydrogen atom, [H] | 112.6

**FCCc1cccc(-c2ccccc2)c1**

C-F: fluorine atom, [F] + [CH2]Cc1cccc(-c2ccccc2)c1 | 113.5
C-C: [CH2]F + [CH2]c1cccc(-c2ccccc2)c1 | 80.1
C-C: [CH2]CF + [c]1cccc(-c2ccccc2)c1 | 103.7
C-C: FCCc1c[c]ccc1 + phenyl radical, [c]1ccccc1 | 118.0
C-H: F[CH]Cc1cccc(-c2ccccc2)c1 + hydrogen atom, [H] | 99.9
C-H: FC[CH]c1cccc(-c2ccccc2)c1 + hydrogen atom, [H] | 89.9
C-H: FCCc1[c]ccc(-c2ccccc2)c1 + hydrogen atom, [H] | 113.0
C-H: FCCc1c[c]cc(-c2ccccc2)c1 + hydrogen atom, [H] | 112.7
C-H: FCCc1cc[c]c(-c2ccccc2)c1 + hydrogen atom, [H] | 112.9
C-H: FCCc1cccc(-c2[c]cccc2)c1 + hydrogen atom, [H] | 112.5
C-H: FCCc1cccc(-c2c[c]ccc2)c1 + hydrogen atom, [H] | 112.6
C-H: FCCc1cccc(-c2cc[c]cc2)c1 + hydrogen atom, [H] | 113.0
C-H: FCCc1[c]c(-c2ccccc2)ccc1 + hydrogen atom, [H] | 112.6